Conformers (calculated, isolated molecules, atoms numbered as in the SMILES, hydrogens last, from a machine-learned potential, ±0.4 kJ/mol)

**N#CC[C@@H]1C(=O)NC(=O)[C@H]1B(O)O**

conformer: shape | relative energy (kJ/mol)
- 1: C2-C3-C4-C5 66°; C8-C10-B11-O12 -28°; C10-B11-O12-H19 4°; C10-B11-O13-H20 179°; hydrogen bond O12-H···O9 2.02 Å | 0.00
- 2: C2-C3-C4-C5 179°; C8-C10-B11-O12 -37°; C10-B11-O12-H19 6°; C10-B11-O13-H20 178°; hydrogen bond O12-H···O9 2.07 Å | 6.77
- 3: C2-C3-C4-C5 -175°; C8-C10-B11-O12 -19°; C10-B11-O12-H19 -1°; C10-B11-O13-H20 9°; hydrogen bond O12-H···O9 1.98 Å; hydrogen bond O13-H···N1 2.22 Å | 13.30

**CCC(=O)C(=O)CCCl**

- 1: C1-C2-C3-O4 1°; C2-C3-C5-O6 1°; C3-C5-C7-C8 -179°; C5-C7-C8-Cl9 -179° | 0.00
- 2: C1-C2-C3-O4 0°; C2-C3-C5-O6 6°; C3-C5-C7-C8 163°; C5-C7-C8-Cl9 -72° | 0.52
- 3: C1-C2-C3-O4 0°; C2-C3-C5-O6 25°; C3-C5-C7-C8 50°; C5-C7-C8-Cl9 51° | 0.73

**O=C[C@@]1(OC(F)(F)F)CO[C@@H](CNc2ccc[nH]2)C1**

- 1: O1-C2-C3-O4 -174°; C2-C3-O4-C5 80°; C3-O4-C5-F6 -158°; O10-C11-C12-N13 -60°; C11-C12-N13-C14 -179° | 0.00
- 2: O1-C2-C3-O4 -1°; C2-C3-O4-C5 -81°; C3-O4-C5-F6 27°; O10-C11-C12-N13 66°; C11-C12-N13-C14 -104°; hydrogen bond N18-H···O10 2.01 Å | 0.01
- 3: O1-C2-C3-O4 -122°; C2-C3-O4-C5 150°; C3-O4-C5-F6 -67°; O10-C11-C12-N13 59°; C11-C12-N13-C14 172° | 4.30
- 4: O1-C2-C3-O4 4°; C2-C3-O4-C5 77°; C3-O4-C5-F6 -19°; O10-C11-C12-N13 -61°; C11-C12-N13-C14 -63° | 5.28
- 5: O1-C2-C3-O4 -3°; C2-C3-O4-C5 -81°; C3-O4-C5-F6 156°; O10-C11-C12-N13 -70°; C11-C12-N13-C14 103°; hydrogen bond N18-H···O10 2.04 Å | 5.66

**C=C(CO/C=C/C1CC1)OC**

- 1: C1-C2-C3-O4 0°; C2-C3-O4-C5 179°; C3-O4-C5-C6 1°; C5-C6-C7-C8 -102°; C1-C2-O10-C11 0° | 0.00
- 2: C1-C2-C3-O4 7°; C2-C3-O4-C5 83°; C3-O4-C5-C6 -7°; C5-C6-C7-C8 -101°; C1-C2-O10-C11 2° | 2.13
- 3: C1-C2-C3-O4 14°; C2-C3-O4-C5 80°; C3-O4-C5-C6 -4°; C5-C6-C7-C8 -99°; C1-C2-O10-C11 2° | 2.20
- 4: C1-C2-C3-O4 -112°; C2-C3-O4-C5 -179°; C3-O4-C5-C6 -1°; C5-C6-C7-C8 33°; C1-C2-O10-C11 3° | 2.89
- 5: C1-C2-C3-O4 -136°; C2-C3-O4-C5 73°; C3-O4-C5-C6 0°; C5-C6-C7-C8 102°; C1-C2-O10-C11 3° | 5.62

**C#C/C=C\C=N/c1ccc(C)cc1**

- 1: C3-C4-C5-N6 175°; C5-N6-C7-C8 123° | 0.00
- 2: C3-C4-C5-N6 178°; C5-N6-C7-C8 -64° | 0.03
- 3: C3-C4-C5-N6 180°; C5-N6-C7-C8 92° | 1.17

**C#C/C=C\C=N\c1ccc(C)cc1**

- 1: C3-C4-C5-N6 -179°; C5-N6-C7-C8 143° | 0.00
- 2: C3-C4-C5-N6 180°; C5-N6-C7-C8 92° | 8.07
- 3: C3-C4-C5-N6 -12°; C5-N6-C7-C8 -41° | 20.46